Calculated conformers (gas phase, atoms numbered as in the SMILES, hydrogens last, machine-learned potential, ±0.1 kcal/mol)

**CC(C)[C@]1(C#N)C[C@@H]2CCN[C@H]2CN1**

| conformer | shape | relative energy (kcal/mol) |
| --- | --- | --- |
| 1 | C1-C2-C4-C5 61°; C2 on C4 equatorial; C5 on C4 axial; C9 on C8 equatorial; N11 on C12 equatorial | 0.00 |
| 2 | C1-C2-C4-C5 -180°; C2 on C4 equatorial; C5 on C4 axial; C9 on C8 equatorial; N11 on C12 equatorial | 0.55 |
| 3 | C1-C2-C4-C5 55°; C2 on C4 equatorial; C5 on C4 axial; C9 on C8 equatorial; N11 on C12 equatorial | 0.67 |
| 4 | C1-C2-C4-C5 175°; C2 on C4 equatorial; C5 on C4 axial; C9 on C8 equatorial; N11 on C12 equatorial | 0.81 |
| 5 | C1-C2-C4-C5 65°; C2 on C4 equatorial; C5 on C4 axial; C9 on C8 equatorial; N11 on C12 equatorial | 2.04 |

**CC(C)[C@]1(C#N)C[C@@H]2CCN[C@@H]2CN1**

| conformer | shape | relative energy (kcal/mol) |
| --- | --- | --- |
| 1 | C1-C2-C4-C5 60°; C2 on C4 equatorial; C5 on C4 axial; C9 on C8 equatorial; N11 on C12 axial | 0.00 |
| 2 | C1-C2-C4-C5 178°; C2 on C4 equatorial; C5 on C4 axial; C9 on C8 equatorial; N11 on C12 axial | 0.38 |
| 3 | C1-C2-C4-C5 -63° | 1.93 |
| 4 | C1-C2-C4-C5 59° | 2.03 |
| 5 | C1-C2-C4-C5 177° | 2.35 |

**CC(C)[C@]1(C#N)CCC[C@H]2CO[C@H](O)O[C@]21S**

| conformer | shape | relative energy (kcal/mol) |
| --- | --- | --- |
| 1 | C1-C2-C4-C5 59°; O12-C13-O14-H35 -64°; O15-C16-S17-H36 -87° | 0.00 |
| 2 | C1-C2-C4-C5 -66°; O12-C13-O14-H35 -57°; O15-C16-S17-H36 -177°; C2 on C4 equatorial; C5 on C4 axial; C11 on C10 axial; O15 on C16 equatorial; S17 on C16 axial; C9 on C10 equatorial; O14 on C13 equatorial; S17 on C16 equatorial; C4 on C16 axial | 0.71 |
| 3 | C1-C2-C4-C5 61°; O12-C13-O14-H35 -160°; O15-C16-S17-H36 -83° | 1.12 |
| 4 | C1-C2-C4-C5 159°; O12-C13-O14-H35 -59°; O15-C16-S17-H36 -65°; C2 on C4 equatorial; C5 on C4 axial; C11 on C10 axial; O15 on C16 equatorial; S17 on C16 axial; C9 on C10 equatorial; O14 on C13 equatorial; S17 on C16 equatorial; C4 on C16 axial | 2.37 |
| 5 | C1-C2-C4-C5 162°; O12-C13-O14-H35 -85°; O15-C16-S17-H36 47° | 4.78 |

**CC(C)[C@]1(C#N)CCC[C@H]2CO[C@@H](O)O[C@@]21S**

| conformer | shape | relative energy (kcal/mol) |
| --- | --- | --- |
| 1 | C1-C2-C4-C5 -41°; O12-C13-O14-H35 158°; O15-C16-S17-H36 78°; C2 on C4 axial; C5 on C4 equatorial; C11 on C10 equatorial; O15 on C16 equatorial; S17 on C16 axial; C9 on C10 equatorial; O14 on C13 axial; S17 on C16 axial; C4 on C16 equatorial | 0.00 |
| 2 | C1-C2-C4-C5 -42°; O12-C13-O14-H35 -54°; O15-C16-S17-H36 -28°; C2 on C4 axial; C5 on C4 equatorial; C11 on C10 equatorial; O15 on C16 equatorial; S17 on C16 axial; C9 on C10 equatorial; O14 on C13 axial; S17 on C16 axial; C4 on C16 equatorial | 0.15 |
| 3 | C1-C2-C4-C5 60°; O12-C13-O14-H35 87°; O15-C16-S17-H36 -55° | 1.45 |
| 4 | C1-C2-C4-C5 -44°; O12-C13-O14-H35 83°; O15-C16-S17-H36 -54°; C2 on C4 axial; C5 on C4 equatorial; C11 on C10 equatorial; O15 on C16 equatorial; S17 on C16 axial; C9 on C10 equatorial; O14 on C13 axial; S17 on C16 axial; C4 on C16 equatorial | 1.85 |

**CC(C)[C@]1(C#N)CCC[C@@H]2CO[C@H](O)O[C@]21S**

| conformer | shape | relative energy (kcal/mol) |
| --- | --- | --- |
| 1 | C1-C2-C4-C5 -64°; O12-C13-O14-H35 -75°; O15-C16-S17-H36 44°; C2 on C4 equatorial; C5 on C4 axial; C11 on C10 equatorial; O15 on C16 equatorial; S17 on C16 axial; C9 on C10 equatorial; O14 on C13 axial; S17 on C16 axial; C4 on C16 equatorial | 0.00 |
| 2 | C1-C2-C4-C5 59°; O12-C13-O14-H35 -164°; O15-C16-S17-H36 -74°; C2 on C4 equatorial; C5 on C4 axial; C11 on C10 equatorial; O15 on C16 equatorial; S17 on C16 axial; C9 on C10 equatorial; O14 on C13 axial; S17 on C16 axial; C4 on C16 equatorial | 0.66 |
| 3 | C1-C2-C4-C5 -66°; O12-C13-O14-H35 -64°; O15-C16-S17-H36 -56° | 0.77 |
| 4 | C1-C2-C4-C5 -64°; O12-C13-O14-H35 -55°; O15-C16-S17-H36 172° | 2.43 |
| 5 | C1-C2-C4-C5 58°; O12-C13-O14-H35 68°; O15-C16-S17-H36 -49° | 3.11 |

**CC(C)[C@]1(C#N)CN[C@H]1O**

| conformer | shape | relative energy (kcal/mol) |
| --- | --- | --- |
| 1 | C1-C2-C4-C5 64°; N8-C9-O10-H22 46° | 0.00 |
| 2 | C1-C2-C4-C5 -170°; N8-C9-O10-H22 47° | 2.24 |
| 3 | C1-C2-C4-C5 63°; N8-C9-O10-H22 72° | 3.76 |
| 4 | C1-C2-C4-C5 -57°; N8-C9-O10-H22 72° | 4.94 |
| 5 | C1-C2-C4-C5 59°; N8-C9-O10-H22 172° | 5.02 |